## Proton affinities of CSC=CC(=O)OCCl, computed (isolated molecules, 298.15 K, machine-learned potential, ±0.02 eV)

ion formed: atom; proton affinity (eV)
CSC=CC(=[OH+])OCCl: O; 8.827
C[SH+]C=CC(=O)OCCl: S; 8.322